Enthalpies of homolysis (computed, isolated molecules, 298.15 K, ±2 kJ/mol)

O=CN1CC([N+](=O)[O-])CC1=O:

bond,radicals formed,enthalpy of homolysis (kJ/mol)
C-N,[CH]=O (formyl radical) + O=C1CC([N+](=O)[O-])C[N]1,419.2
C-H,O=[C]N1CC([N+](=O)[O-])CC1=O + [H] (hydrogen atom),409.6
C-H,O=CN1[CH]C([N+](=O)[O-])CC1=O + [H] (hydrogen atom),391.5
C-H,O=CN1C[C]([N+](=O)[O-])CC1=O + [H] (hydrogen atom),395.4
C-H,O=CN1CC([N+](=O)[O-])[CH]C1=O + [H] (hydrogen atom),404.2
C-N,O=CN1C[CH]CC1=O + O=[N+][O-],238.5

C=C(C)C1=CC(=O)OC1=O:

bond,radicals formed,enthalpy of homolysis (kJ/mol)
C-C,C=[C]C1=CC(=O)OC1=O + [CH3] (methyl radical),384.6
C-C,C=[C]C + O=C1[C]=CC(=O)O1,516.4
C-H,[CH]=C(C)C1=CC(=O)OC1=O + [H] (hydrogen atom),470.6
C-H,[CH2]C(=C)C1=CC(=O)OC1=O + [H] (hydrogen atom),381.4
C-H,C=C(C)C1=[C]C(=O)OC1=O + [H] (hydrogen atom),496.8

C=CC1=CC(=O)OC1=O:

bond,radicals formed,enthalpy of homolysis (kJ/mol)
C-C,[CH]=C (vinyl radical) + O=C1[C]=CC(=O)O1,524.2
C-H,[CH]=CC1=CC(=O)OC1=O + [H] (hydrogen atom),469.8
C-H,C=[C]C1=CC(=O)OC1=O + [H] (hydrogen atom),419.8
C-H,C=CC1=[C]C(=O)OC1=O + [H] (hydrogen atom),498.1

CC(=O)CC1=CC(=O)OC1=O:

bond,radicals formed,enthalpy of homolysis (kJ/mol)
C-C,[CH3] (methyl radical) + O=[C]CC1=CC(=O)OC1=O,361.7
C-C,C[C]=O (acetyl radical) + [CH2]C1=CC(=O)OC1=O,287.0
C-C,[CH2]C(C)=O + O=C1[C]=CC(=O)O1,443.2
C-H,[CH2]C(=O)CC1=CC(=O)OC1=O + [H] (hydrogen atom),403.2
C-H,CC(=O)[CH]C1=CC(=O)OC1=O + [H] (hydrogen atom),347.0
C-H,CC(=O)CC1=[C]C(=O)OC1=O + [H] (hydrogen atom),498.2